# Conformers of CCO[C@@H]1NCC[C@@H]2CCCCCC[C@@H]21 (computed, isolated molecules, atoms numbered as in the SMILES, hydrogens last, ±0.1 kcal/mol)

{"conformer": "1", "shape": "C1-C2-O3-C4 179°; C2-O3-C4-N5 -70°; O3 on C4 equatorial; C9 on C8 equatorial; C14 on C15 axial", "energy_above_the_lowest_kcal_per_mol": 0.00}
{"conformer": "2", "shape": "C1-C2-O3-C4 -168°; C2-O3-C4-N5 -71°; O3 on C4 equatorial; C9 on C8 equatorial; C14 on C15 axial", "energy_above_the_lowest_kcal_per_mol": 0.83}
{"conformer": "3", "shape": "C1-C2-O3-C4 179°; C2-O3-C4-N5 -68°; O3 on C4 axial; C9 on C8 axial; C14 on C15 equatorial", "energy_above_the_lowest_kcal_per_mol": 0.89}
{"conformer": "4", "shape": "C1-C2-O3-C4 -87°; C2-O3-C4-N5 -73°; O3 on C4 equatorial; C9 on C8 equatorial; C14 on C15 axial", "energy_above_the_lowest_kcal_per_mol": 0.91}
{"conformer": "5", "shape": "C1-C2-O3-C4 178°; C2-O3-C4-N5 -71°; O3 on C4 equatorial; C9 on C8 equatorial; C14 on C15 axial", "energy_above_the_lowest_kcal_per_mol": 1.76}